**Computed bond strengths of C=CCNS(=O)(=O)CC=C (gas phase, 298.15 K, ±0.5 kcal/mol)**

| bond | radicals formed | bond dissociation enthalpy (kcal/mol) |
| --- | --- | --- |
| C-H | [CH]=CCNS(=O)(=O)CC=C + hydrogen atom ([H]) | 112.2 |
| C-H | [CH]=CCS(=O)(=O)NCC=C + hydrogen atom ([H]) | 111.4 |
| C-H | C=[C]CNS(=O)(=O)CC=C + hydrogen atom ([H]) | 109.5 |
| C-H | C=[C]CS(=O)(=O)NCC=C + hydrogen atom ([H]) | 109.1 |
| C-C | [CH2]S(=O)(=O)NCC=C + vinyl radical ([CH]=C) | 103.5 |
| N-H | C=CC[N]S(=O)(=O)CC=C + hydrogen atom ([H]) | 101.6 |
| C-C | vinyl radical ([CH]=C) + [CH2]NS(=O)(=O)CC=C | 95.4 |
| C-H | C=C[CH]S(=O)(=O)NCC=C + hydrogen atom ([H]) | 87.6 |
| C-H | C=C[CH]NS(=O)(=O)CC=C + hydrogen atom ([H]) | 81.0 |
| N-S | C=CC[NH] + C=CC[S](=O)=O | 75.5 |
| C-N | allyl radical ([CH2]C=C) + C=CCS([NH])(=O)=O | 74.5 |
| C-S | C=CCN[S](=O)=O + allyl radical ([CH2]C=C) | 60.3 |